# Reaction enthalpies from bond strengths, computed (gas phase, 298.15 K, bond dissociation enthalpies in kJ/mol, ±2 kJ/mol)

CC(=O)OC=CC=CN + water (O) → acetic acid (CC(=O)O) + NC=CC=CO: ΔH -7.4 kJ/mol
  broken: C-O in CC(=O)OC=CC=CN 260.1, O-H in water (O) 496.4
  formed: C-O in acetic acid (CC(=O)O) 457.5, O-H in NC=CC=CO 306.4

CC=CC=CNC(C)=O + chloromethane (CCl) → CC=CC + CC(=O)NC=CCl: ΔH 9.9 kJ/mol
  broken: C-C in CC=CC=CNC(C)=O 493.5, C-Cl in chloromethane (CCl) 349.7
  formed: C-C in CC=CC 424.4, C-Cl in CC(=O)NC=CCl 408.9

COC=CC=C[SiH3] + methane (C) → dimethyl ether (COC) + C=CC=C[SiH3]: ΔH 48.1 kJ/mol
  broken: O-C in COC=CC=C[SiH3] 427.5, C-H in methane (C) 438.0
  formed: O-C in dimethyl ether (COC) 349.5, C-H in C=CC=C[SiH3] 467.9